# Enthalpies of homolysis of NC(=O)C[SiH2]c1ccc(F)cc1 (computed, gas phase, 298.15 K, ±0.5 kcal/mol)

bond	radicals formed	enthalpy of homolysis (kcal/mol)
C-N	amino radical, [NH2] + O=[C]C[SiH2]c1ccc(F)cc1	99.1
C-C	N[C]=O + [CH2][SiH2]c1ccc(F)cc1	87.7
C-Si	[CH2]C(N)=O + Fc1ccc([SiH2])cc1	85.4
C-Si	NC(=O)C[SiH2] + Fc1cc[c]cc1	102.9
C-F	NC(=O)C[SiH2]c1cc[c]cc1 + fluorine atom, [F]	126.6
N-H	[NH]C(=O)C[SiH2]c1ccc(F)cc1 + hydrogen atom, [H]	112.4
C-H	NC(=O)[CH][SiH2]c1ccc(F)cc1 + hydrogen atom, [H]	95.9
Si-H	NC(=O)C[SiH]c1ccc(F)cc1 + hydrogen atom, [H]	91.6
C-H	NC(=O)C[SiH2]c1[c]cc(F)cc1 + hydrogen atom, [H]	111.5
C-H	NC(=O)C[SiH2]c1c[c]c(F)cc1 + hydrogen atom, [H]	114.9